Electron affinities of radicals (computed, gas phase, 298.15 K, ±0.6 kcal/mol):

| radical | anion | electron affinity (kcal/mol) |
| --- | --- | --- |
| C=C[C](OCC=CC1CO1)C(=O)O | C=C[C-](OCC=CC1CO1)C(=O)O | 40.5 |
| C=CC(OCC=CC1CO1)C([O])=O | C=CC(OCC=CC1CO1)C(=O)[O-] | 89.2 |